Calculated bond strengths of COCCc1cccc([N+](=O)[O-])c1 (gas phase, 298.15 K, machine-learned potential, ±2 kJ/mol):

bond: radicals formed | bond dissociation enthalpy (kJ/mol)
- C-O: [CH3] + [O]CCc1cccc([N+](=O)[O-])c1 | 352.3
- C-O: C[O] + [CH2]Cc1cccc([N+](=O)[O-])c1 | 362.7
- C-C: [CH2]OC + [CH2]c1cccc([N+](=O)[O-])c1 | 316.1
- C-C: [CH2]COC + O=[N+]([O-])c1c[c]ccc1 | 439.3
- C-H: [CH2]OCCc1cccc([N+](=O)[O-])c1 + [H] | 404.0
- C-H: CO[CH]Cc1cccc([N+](=O)[O-])c1 + [H] | 398.5
- C-H: COC[CH]c1cccc([N+](=O)[O-])c1 + [H] | 378.1
- C-H: COCCc1[c]ccc([N+](=O)[O-])c1 + [H] | 473.5
- C-H: COCCc1c[c]cc([N+](=O)[O-])c1 + [H] | 473.8
- C-H: COCCc1cc[c]c([N+](=O)[O-])c1 + [H] | 483.8
- C-H: COCCc1[c]c([N+](=O)[O-])ccc1 + [H] | 481.6
- C-N: COCCc1c[c]ccc1 + O=[N+][O-] | 309.8